Computed reaction enthalpies from bond strengths (isolated molecules, 298.15 K, bond dissociation enthalpies in kcal/mol, ±0.5 kcal/mol)

C=CCNC=CO + hydrogen peroxide (OO) -> water (O) + C=CC(O)NC=CO; broken H-C in C=CCNC=CO 76.0, O-O in hydrogen peroxide (OO) 50.1; formed H-O in water (O) 118.6, C-O in C=CC(O)NC=CO 77.9; ΔH 126.1 - 196.5 = -70.4 kcal/mol

NC(CS)CCl + bromine (BrBr) -> SCBr + NC(Br)CCl; broken C-C in NC(CS)CCl 75.0, Br-Br in bromine (BrBr) 46.0; formed C-Br in SCBr 62.3, C-Br in NC(Br)CCl 64.3; ΔH 121.0 - 126.6 = -5.6 kcal/mol

COCCCC(F)(F)F + hydrogen peroxide (OO) -> methanol (CO) + OOCCCC(F)(F)F; broken C-O in COCCCC(F)(F)F 84.5, O-O in hydrogen peroxide (OO) 50.1; formed C-O in methanol (CO) 91.8, O-O in OOCCCC(F)(F)F 44.5; ΔH 134.6 - 136.3 = -1.7 kcal/mol